## Conformers (calculated, gas phase, atoms numbered as in the SMILES, hydrogens last, from a machine-learned potential, ±0.1 kcal/mol)

### C=C[C@@H](C[C@H](C=C)c1cccs1)OC(F)(F)F

| conformer | shape | energy above the lowest (kcal/mol) |
| --- | --- | --- |
| 1 | C1-C2-C3-C4 116°; C2-C3-C4-C5 180°; C3-C4-C5-C6 -179°; C4-C5-C6-C7 -4°; C4-C5-C8-C9 74° | 0.00 |
| 2 | C1-C2-C3-C4 -115°; C2-C3-C4-C5 -170°; C3-C4-C5-C6 -172°; C4-C5-C6-C7 116°; C4-C5-C8-C9 41° | 0.33 |
| 3 | C1-C2-C3-C4 117°; C2-C3-C4-C5 -66°; C3-C4-C5-C6 -63°; C4-C5-C6-C7 119°; C4-C5-C8-C9 63° | 0.98 |
| 4 | C1-C2-C3-C4 -4°; C2-C3-C4-C5 -75°; C3-C4-C5-C6 -65°; C4-C5-C6-C7 118°; C4-C5-C8-C9 62° | 2.20 |
| 5 | C1-C2-C3-C4 125°; C2-C3-C4-C5 -73°; C3-C4-C5-C6 -170°; C4-C5-C6-C7 115°; C4-C5-C8-C9 52° | 2.42 |

### C=C[C@H](C[C@H](C=C)OC(F)(F)F)c1cccs1

| conformer | shape | energy above the lowest (kcal/mol) |
| --- | --- | --- |
| 1 | C1-C2-C3-C4 -115°; C2-C3-C4-C5 179°; C3-C4-C5-C6 -64°; C4-C5-C6-C7 117°; C4-C5-O8-C9 -138° | 0.00 |
| 2 | C1-C2-C3-C4 -116°; C2-C3-C4-C5 68°; C3-C4-C5-C6 -173°; C4-C5-C6-C7 116°; C4-C5-O8-C9 -146° | 0.17 |
| 3 | C1-C2-C3-C4 14°; C2-C3-C4-C5 69°; C3-C4-C5-C6 -175°; C4-C5-C6-C7 117°; C4-C5-O8-C9 -139° | 0.89 |
| 4 | C1-C2-C3-C4 -120°; C2-C3-C4-C5 69°; C3-C4-C5-C6 -173°; C4-C5-C6-C7 4°; C4-C5-O8-C9 -140° | 1.19 |
| 5 | C1-C2-C3-C4 131°; C2-C3-C4-C5 171°; C3-C4-C5-C6 -73°; C4-C5-C6-C7 -8°; C4-C5-O8-C9 -124° | 1.89 |

### C=C[C@@H](C[C@H](C=C)c1ccncc1)B(O)O

| conformer | shape | energy above the lowest (kcal/mol) |
| --- | --- | --- |
| 1 | C1-C2-C3-C4 142°; C2-C3-C4-C5 -67°; C3-C4-C5-C6 72°; C4-C5-C6-C7 110°; C4-C5-C8-C9 91° | 0.00 |
| 2 | C1-C2-C3-C4 104°; C2-C3-C4-C5 53°; C3-C4-C5-C6 -179°; C4-C5-C6-C7 115°; C4-C5-C8-C9 -121° | 2.83 |
| 3 | C1-C2-C3-C4 124°; C2-C3-C4-C5 -57°; C3-C4-C5-C6 -60°; C4-C5-C6-C7 -125°; C4-C5-C8-C9 55° | 3.76 |

### C=C[C@H](C[C@H](C=C)B(O)O)c1ccncc1

| conformer | shape | energy above the lowest (kcal/mol) |
| --- | --- | --- |
| 1 | C1-C2-C3-C4 -113°; C2-C3-C4-C5 -180°; C3-C4-C5-C6 -158°; C4-C5-C6-C7 124°; C4-C5-B8-O9 -130° | 0.00 |
| 2 | C1-C2-C3-C4 -110°; C2-C3-C4-C5 -52°; C3-C4-C5-C6 -60°; C4-C5-C6-C7 140°; C4-C5-B8-O9 -29° | 0.25 |
| 3 | C1-C2-C3-C4 15°; C2-C3-C4-C5 63°; C3-C4-C5-C6 169°; C4-C5-C6-C7 127°; C4-C5-B8-O9 94° | 2.79 |
| 4 | C1-C2-C3-C4 -108°; C2-C3-C4-C5 -64°; C3-C4-C5-C6 -170°; C4-C5-C6-C7 124°; C4-C5-B8-O9 59° | 4.29 |
| 5 | C1-C2-C3-C4 -116°; C2-C3-C4-C5 171°; C3-C4-C5-C6 74°; C4-C5-C6-C7 107°; C4-C5-B8-O9 108° | 4.84 |